# Electron affinities of radicals (computed, gas phase, 298.15 K, ±2 kJ/mol)

{"radical": "CC(C)(C)C1CCCC[C]1C#N", "anion": "CC(C)(C)C1CCCC[C-]1C#N", "electron_affinity_kj_per_mol": 132.5}
{"radical": "[CH2]C(=O)OC1CCCCC1C1CC1", "anion": "[CH2-]C(=O)OC1CCCCC1C1CC1", "electron_affinity_kj_per_mol": 175.5}
{"radical": "[CH2]C(=O)OC1CCCCC1C(C)C", "anion": "[CH2-]C(=O)OC1CCCCC1C(C)C", "electron_affinity_kj_per_mol": 179.6}
{"radical": "[CH2]C(=O)OC1CCCCC1c1ccccc1", "anion": "[CH2-]C(=O)OC1CCCCC1c1ccccc1", "electron_affinity_kj_per_mol": 182.3}
{"radical": "[CH2]C(=O)OC1CCCCC1F", "anion": "[CH2-]C(=O)OC1CCCCC1F", "electron_affinity_kj_per_mol": 190.7}
{"radical": "[CH2]C(=O)OC1CCCCC1OC(C)=O", "anion": "[CH2-]C(=O)OC1CCCCC1OC(C)=O", "electron_affinity_kj_per_mol": 194.0}
{"radical": "[CH2]C(=O)OC1CCCCC1C(C)=O", "anion": "[CH2-]C(=O)OC1CCCCC1C(C)=O", "electron_affinity_kj_per_mol": 199.7}
{"radical": "CC(=O)OC1CCCCC1C[O]", "anion": "CC(=O)OC1CCCCC1C[O-]", "electron_affinity_kj_per_mol": 199.8}
{"radical": "[CH2]C(=O)OC1CCCCC1[N+](=O)[O-]", "anion": "[CH2-]C(=O)OC1CCCCC1[N+](=O)[O-]", "electron_affinity_kj_per_mol": 202.1}
{"radical": "[CH2]C(=O)OC1CCCCC1CO", "anion": "[CH2-]C(=O)OC1CCCCC1CO", "electron_affinity_kj_per_mol": 202.6}
{"radical": "[CH2]C(=O)C1CCCCC1OC(C)=O", "anion": "[CH2-]C(=O)C1CCCCC1OC(C)=O", "electron_affinity_kj_per_mol": 204.8}
{"radical": "CC(=O)OC1CCCC[C]1S(C)(=O)=O", "anion": "CC(=O)OC1CCCC[C-]1S(C)(=O)=O", "electron_affinity_kj_per_mol": 217.4}
{"radical": "[CH2]C(=O)OC1CCCCC1S(C)(=O)=O", "anion": "[CH2-]C(=O)OC1CCCCC1S(C)(=O)=O", "electron_affinity_kj_per_mol": 221.9}
{"radical": "[CH2]S(=O)(=O)C1CCCCC1OC(C)=O", "anion": "[CH2-]S(=O)(=O)C1CCCCC1OC(C)=O", "electron_affinity_kj_per_mol": 228.4}
{"radical": "[CH2]C(=O)OC1CCCCC1C(N)=O", "anion": "[CH2-]C(=O)OC1CCCCC1C(N)=O", "electron_affinity_kj_per_mol": 232.3}
{"radical": "CC(=O)OC1CCCCC1C([NH])=O", "anion": "CC(=O)OC1CCCCC1C([NH-])=O", "electron_affinity_kj_per_mol": 293.0}